**Computed reaction thermochemistry (gas phase, 298.15 K, ±2 to 5 kJ/mol)**

reaction: type; reaction enthalpy (kJ/mol)
CNC1CCCC1 + ClCl (chlorine) → CNC1CCCC1Cl + Cl (hydrogen chloride): chlorination of a saturated carbon; -134.7
CNC1CCCC1 + ClCl (chlorine) → CNC1(Cl)CCCC1 + Cl (hydrogen chloride): chlorination of a saturated carbon; -161.4
CNC1CCCC1S(=O)(=O)Nc1cccnc1NC(=O)NC1CC1 + ClCl (chlorine) → O=C(Nc1ncccc1NS(=O)(=O)C1CCCC1NCCl)NC1CC1 + Cl (hydrogen chloride): chlorination of a saturated carbon; -104.5
CNC1CCCC1S(=O)(=O)Nc1cccnc1NC(=O)NC1CC1 + ClCl (chlorine) → CNC1CCC(Cl)C1S(=O)(=O)Nc1cccnc1NC(=O)NC1CC1 + Cl (hydrogen chloride): chlorination of a saturated carbon; -103.6
CNC1CCCC1S(=O)(=O)Nc1cccnc1NC(=O)NC1CC1 + ClCl (chlorine) → CNC1CCCC1S(=O)(=O)Nc1cc(Cl)cnc1NC(=O)NC1CC1 + Cl (hydrogen chloride): chlorination of the aromatic ring; -90.5
CNC1CCCC1S(=O)(=O)Nc1cccnc1NC(=O)NC1CC1 + ClCl (chlorine) → CNC1CCCC1S(=O)(=O)Nc1ccc(Cl)nc1NC(=O)NC1CC1 + Cl (hydrogen chloride): chlorination of the aromatic ring; -113.1
CNC1CCCCC(NC)CC1 + ClCl (chlorine) → CNC1CCCC(Cl)C(NC)CC1 + Cl (hydrogen chloride): chlorination of a saturated carbon; -125.2
CNC1CCCCC(NC)CC1 + ClCl (chlorine) → CNC1CCCCC(NCCl)CC1 + Cl (hydrogen chloride): chlorination of a saturated carbon; -144.6